## Bonds broken and formed (calculated, isolated molecules, 298.15 K, bond dissociation enthalpies in kJ/mol, from a machine-learned potential, ±3 kJ/mol)

COC(=O)CC(=O)c1cccc(C(=O)OC)c1 + CCl -> COC(=O)c1cccc(C(C)=O)c1 + COC(=O)CCl
Broken: C-C in COC(=O)CC(=O)c1cccc(C(=O)OC)c1 330.9, C-Cl in CCl 349.7
Formed: C-C in COC(=O)c1cccc(C(C)=O)c1 358.1, C-Cl in COC(=O)CCl 318.9
ΔH = 680.6 - 677.0 = 3.6 kJ/mol